## Proton affinities, computed (isolated molecules, 298.15 K, from a machine-learned potential, ±1.9 kJ/mol)

### CSc1nnc(C#CN)o1

ion formed	atom	proton affinity (kJ/mol)
CSc1n[nH+]c(C#CN)o1	N	934.9
CSc1[nH+]nc(C#CN)o1	N	923.0
CSc1nnc(C#C[NH3+])o1	N	775.1

### CSc1nnc(F)[nH]1

ion formed	atom	proton affinity (kJ/mol)
CSc1[nH]c(F)n[nH+]1	N	907.8
CSc1n[nH+]c(F)[nH]1	N	895.8
C[SH+]c1nnc(F)[nH]1	S	757.4

### CSc1nnc(N(C)C)[nH]1

ion formed	atom	proton affinity (kJ/mol)
CSc1n[nH+]c(N(C)C)[nH]1	N	986.3
CSc1[nH]c(N(C)C)n[nH+]1	N	974.4
CSc1nnc([NH+](C)C)[nH]1	N	882.1
C[SH+]c1nnc(N(C)C)[nH]1	S	813.9

### CSc1nnc[nH]1

ion formed	atom	proton affinity (kJ/mol)
CSc1[nH]cn[nH+]1	N	932.1
CSc1n[nH+]c[nH]1	N	930.7
C[SH+]c1nnc[nH]1	S	774.0

### CSc1nnccc1[N+](=O)[O-]

ion formed	atom	proton affinity (kJ/mol)
CSc1n[nH+]ccc1[N+](=O)[O-]	N	896.7
CSc1[nH+]nccc1[N+](=O)[O-]	N	879.7
C[SH+]c1nnccc1[N+](=O)[O-]	S	800.7

### CSc1nnco1

ion formed	atom	proton affinity (kJ/mol)
CSc1[nH+]nco1	N	881.9
CSc1n[nH+]co1	N	869.2
C[SH+]c1nnco1	S	739.6

### CSc1nncs1

ion formed	atom	proton affinity (kJ/mol)
CSc1[nH+]ncs1	N	901.9
CSc1n[nH+]cs1	N	895.6
C[SH+]c1nncs1	S	769.3

### CSc1nnn(C#N)c1OC1CCN(C)CO1

ion formed	atom	proton affinity (kJ/mol)
CSc1nnn(C#N)c1OC1CC[NH+](C)CO1	N	914.4
CSc1[nH+]nn(C#N)c1OC1CCN(C)CO1	N	887.3
CSc1n[nH+]n(C#N)c1OC1CCN(C)CO1	N	852.3
C[SH+]c1nnn(C#N)c1OC1CCN(C)CO1	S	821.5
CSc1nnn(C#N)c1OC1CCN(C)C[OH+]1	O	796.7

### CSc1noc(C)n1

ion formed	atom	proton affinity (kJ/mol)
CSc1noc(C)[nH+]1	N	871.3
CSc1nc(C)o[nH+]1	N	859.1
C[SH+]c1noc(C)n1	S	780.5

### CSc1noc(N(C)c2c(F)cc3nnc(F)nc3c2N)c1CO

ion formed	atom	proton affinity (kJ/mol)
CSc1[nH+]oc(N(C)c2c(F)cc3nnc(F)nc3c2N)c1CO	N	914.9
CSc1noc(N(C)c2c(F)cc3n[nH+]c(F)nc3c2N)c1CO	N	910.2
CSc1noc(N(C)c2c(F)cc3[nH+]nc(F)nc3c2N)c1CO	N	898.3
CSc1noc(N(C)c2c(F)cc3nnc(F)nc3c2[NH3+])c1CO	N	898.2
CSc1noc([NH+](C)c2c(F)cc3nnc(F)nc3c2N)c1CO	N	875.8
CSc1noc(N(C)c2c(F)cc3nnc(F)[nH+]c3c2N)c1CO	N	872.6
C[SH+]c1noc(N(C)c2c(F)cc3nnc(F)nc3c2N)c1CO	S	832.2

### CSc1nsc(N)n1

ion formed	atom	proton affinity (kJ/mol)
CSc1nc(N)s[nH+]1	N	911.7
CSc1nsc(N)[nH+]1	N	906.9
C[SH+]c1nsc(N)n1	S	820.3
CSc1nsc([NH3+])n1	N	801.3